**Calculated conformers of CCO[C@H]1CCOC[C@H]2CCCC[C@@H]2C1 (gas phase, atoms numbered as in the SMILES, hydrogens last, from a machine-learned potential, ±0.1 kcal/mol)**

{"conformer": "1", "shape": "C1-C2-O3-C4 178°; C2-O3-C4-C5 153°; C8 on C9 equatorial; C15 on C14 equatorial", "energy_above_the_lowest_kcal_per_mol": 0.00}
{"conformer": "2", "shape": "C1-C2-O3-C4 171°; C2-O3-C4-C5 71°; C8 on C9 equatorial; C15 on C14 equatorial", "energy_above_the_lowest_kcal_per_mol": 0.41}
{"conformer": "3", "shape": "C1-C2-O3-C4 -66°; C2-O3-C4-C5 165°; C8 on C9 equatorial; C15 on C14 equatorial", "energy_above_the_lowest_kcal_per_mol": 1.47}
{"conformer": "4", "shape": "C1-C2-O3-C4 177°; C2-O3-C4-C5 -71°; C8 on C9 equatorial; C15 on C14 equatorial", "energy_above_the_lowest_kcal_per_mol": 2.70}